# Computed vibrations (gas phase, harmonic)

## CC(C)[C@@]12[C@H](C)CCC[C@@H]1[C@@H](S)C[C@@H]2O, C13H24OS

Vibrational wavenumbers, cm⁻¹: 49, 73, 129, 142, 174, 189, 208, 216, 218, 232, 249, 274, 281, 291, 305, 326, 346, 372, 383, 408, 420, 460, 465, 478, 538, 560, 587, 635, 774, 814, 836, 861, 877, 884, 902, 922, 933, 938, 960, 973, 986, 996, 1000, 1023, 1038, 1062, 1079, 1104, 1114, 1127, 1136, 1164, 1171, 1191, 1204, 1215, 1216, 1236, 1254, 1264, 1300, 1306, 1322, 1326, 1338, 1359, 1367, 1372, 1376, 1386, 1394, 1398, 1402, 1410, 1416, 1420, 1438, 1489, 1492, 1496, 1497, 1499, 1507, 1510, 1514, 1522, 1524, 2692, 3010, 3031, 3032, 3033, 3037, 3040, 3040, 3044, 3050, 3052, 3067, 3071, 3082, 3086, 3091, 3104, 3106, 3108, 3112, 3113, 3125, 3145, 3832
Zero-point energy: 221.2 kcal/mol
Entropy at 298.15 K (vibrations below 60 cm^-1 counted as 60): 513.8 J/(mol K)
Rotational constants (GHz): 0.682, 0.490, 0.423

## CC(C)[C@@]12C[C@@H](F)[C@@]1(Br)[C@@H](C(F)(F)F)CCN2, C11H16BrF4N

Vibrational wavenumbers, cm⁻¹: 73, 89, 109, 122, 133, 148, 188, 192, 200, 225, 242, 254, 279, 305, 313, 332, 354, 380, 421, 429, 457, 468, 508, 517, 550, 571, 592, 623, 699, 744, 770, 799, 818, 830, 867, 908, 920, 939, 946, 970, 980, 1001, 1028, 1054, 1066, 1089, 1112, 1146, 1156, 1177, 1192, 1196, 1212, 1214, 1230, 1243, 1260, 1279, 1287, 1326, 1338, 1348, 1377, 1383, 1390, 1403, 1407, 1422, 1436, 1472, 1478, 1494, 1495, 1502, 1513, 1518, 1527, 3037, 3052, 3066, 3074, 3083, 3098, 3102, 3105, 3111, 3129, 3138, 3139, 3154, 3165, 3189, 3527
Zero-point energy: 167.5 kcal/mol
Entropy at 298.15 K (vibrations below 60 cm^-1 counted as 60): 525.5 J/(mol K)
Rotational constants (GHz): 0.449, 0.372, 0.312

## CC(C)[C@@]12C[C@@H](F)[C@]1(Br)[C@@H](C(F)(F)F)CCN2, C11H16BrF4N

Vibrational wavenumbers, cm⁻¹: 36, 77, 88, 108, 122, 142, 159, 199, 207, 216, 235, 241, 261, 286, 295, 322, 331, 342, 372, 402, 444, 461, 505, 523, 553, 565, 597, 640, 670, 692, 712, 804, 856, 876, 919, 921, 930, 963, 969, 985, 1011, 1028, 1064, 1072, 1084, 1122, 1126, 1149, 1154, 1175, 1179, 1194, 1208, 1218, 1241, 1267, 1272, 1280, 1312, 1320, 1334, 1345, 1376, 1382, 1389, 1400, 1403, 1413, 1420, 1469, 1484, 1494, 1500, 1507, 1516, 1527, 1541, 3019, 3028, 3045, 3050, 3056, 3060, 3077, 3082, 3096, 3099, 3112, 3116, 3130, 3141, 3145, 3553
Zero-point energy: 167.0 kcal/mol
Entropy at 298.15 K (vibrations below 60 cm^-1 counted as 60): 537.3 J/(mol K)
Rotational constants (GHz): 0.517, 0.345, 0.300

## CC(C)[C@@]12C[C@@H](N(C)C)N[C@H]1CCCN2, C12H25N3

Vibrational wavenumbers, cm⁻¹: 60, 73, 90, 138, 150, 197, 226, 228, 251, 258, 273, 287, 317, 322, 330, 348, 368, 412, 427, 460, 479, 511, 524, 550, 563, 613, 641, 727, 792, 805, 859, 879, 893, 915, 921, 936, 949, 959, 978, 988, 1041, 1049, 1065, 1076, 1094, 1104, 1126, 1130, 1135, 1147, 1171, 1186, 1190, 1202, 1205, 1223, 1244, 1250, 1273, 1291, 1304, 1316, 1330, 1346, 1360, 1368, 1378, 1383, 1392, 1397, 1406, 1430, 1434, 1443, 1458, 1468, 1480, 1484, 1489, 1495, 1495, 1500, 1502, 1508, 1510, 1512, 1520, 1524, 1525, 2836, 2918, 2921, 2931, 2971, 3030, 3034, 3036, 3042, 3052, 3069, 3074, 3083, 3083, 3087, 3096, 3101, 3104, 3109, 3125, 3131, 3141, 3145, 3522, 3533
Zero-point energy: 232.8 kcal/mol
Entropy at 298.15 K (vibrations below 60 cm^-1 counted as 60): 502.0 J/(mol K)
Rotational constants (GHz): 1.004, 0.439, 0.389